## Computed conformers (gas phase, atoms numbered as in the SMILES, hydrogens last, ±0.004 eV)

### COCc1ccc(-c2ccc(C#N)cc2)s1

conformer: shape | relative energy (eV)
1: C1-O2-C3-C4 -65°; O2-C3-C4-C5 121°; C6-C7-C8-C9 24° | 0.000
2: C1-O2-C3-C4 177°; O2-C3-C4-C5 133°; C6-C7-C8-C9 24° | 0.032
3: C1-O2-C3-C4 -70°; O2-C3-C4-C5 -45°; C6-C7-C8-C9 26° | 0.037
4: C1-O2-C3-C4 177°; O2-C3-C4-C5 -11°; C6-C7-C8-C9 156° | 0.063

### COCc1ccc(-c2ccc(C(F)(F)F)cc2)s1

1: C1-O2-C3-C4 66°; O2-C3-C4-C5 -123°; C6-C7-C8-C9 -25°; C10-C11-C12-F13 80° | 0.000
2: C1-O2-C3-C4 -68°; O2-C3-C4-C5 -47°; C6-C7-C8-C9 27°; C10-C11-C12-F13 163° | 0.037
3: C1-O2-C3-C4 178°; O2-C3-C4-C5 129°; C6-C7-C8-C9 158°; C10-C11-C12-F13 100° | 0.038
4: C1-O2-C3-C4 -177°; O2-C3-C4-C5 9°; C6-C7-C8-C9 -155°; C10-C11-C12-F13 100° | 0.067
5: C1-O2-C3-C4 -178°; O2-C3-C4-C5 39°; C6-C7-C8-C9 155°; C10-C11-C12-F13 115° | 0.075

### COCc1ccc(-c2ccc(N)cc2)s1

1: C1-O2-C3-C4 -64°; O2-C3-C4-C5 119°; C6-C7-C8-C9 -151°; C10-C11-N12-H25 -27° | 0.000
2: C1-O2-C3-C4 65°; O2-C3-C4-C5 62°; C6-C7-C8-C9 28°; C10-C11-N12-H25 -158° | 0.035
3: C1-O2-C3-C4 178°; O2-C3-C4-C5 121°; C6-C7-C8-C9 153°; C10-C11-N12-H25 157° | 0.044
4: C1-O2-C3-C4 -178°; O2-C3-C4-C5 -113°; C6-C7-C8-C9 154°; C10-C11-N12-H25 -155° | 0.045
5: C1-O2-C3-C4 -178°; O2-C3-C4-C5 6°; C6-C7-C8-C9 29°; C10-C11-N12-H25 156° | 0.080

### COCc1ccc(-c2ccc(OC)cc2)s1

1: C1-O2-C3-C4 -65°; O2-C3-C4-C5 124°; C6-C7-C8-C9 152°; C10-C11-O12-C13 0° | 0.000
2: C1-O2-C3-C4 -64°; O2-C3-C4-C5 119°; C6-C7-C8-C9 28°; C10-C11-O12-C13 179° | 0.000
3: C1-O2-C3-C4 65°; O2-C3-C4-C5 62°; C6-C7-C8-C9 27°; C10-C11-O12-C13 179° | 0.035
4: C1-O2-C3-C4 66°; O2-C3-C4-C5 61°; C6-C7-C8-C9 29°; C10-C11-O12-C13 0° | 0.038
5: C1-O2-C3-C4 177°; O2-C3-C4-C5 122°; C6-C7-C8-C9 150°; C10-C11-O12-C13 0° | 0.044